## Geometry and vibrations (computed, gas phase, Å, at the energy minimum)

### CC(=O)O/C=C\c1cccc(-c2cccs2)c1, C14H12O2S

29
CC(=O)O/C=C\c1cccc(-c2cccs2)c1 C14H12O2S
C -0.2210 -3.8112 -1.3323
C -1.5438 -3.1643 -1.5958
O -2.4979 -3.6732 -2.1115
O -1.5195 -1.8680 -1.1622
C -2.6649 -1.1250 -1.3361
C -2.7314 0.1607 -0.9789
C -1.7136 1.0267 -0.3825
C -2.0294 2.3782 -0.2014
C -1.1067 3.2551 0.3527
C 0.1475 2.8032 0.7368
C 0.4815 1.4540 0.5830
C 1.7986 0.9672 1.0054
C 2.6468 1.5054 1.9398
C 3.8478 0.7652 2.0975
C 3.8981 -0.3264 1.2789
S 2.4904 -0.4545 0.3151
C -0.4518 0.5800 0.0256
H -0.2698 -4.8577 -1.6093
H 0.0389 -3.7049 -0.2815
H 0.5477 -3.3055 -1.9139
H -3.4891 -1.6608 -1.7790
H -3.6875 0.6282 -1.1745
H -3.0036 2.7394 -0.5031
H -1.3627 4.2980 0.4752
H 0.8731 3.4954 1.1399
H 2.4045 2.3872 2.5128
H 4.6336 1.0273 2.7885
H 4.6841 -1.0565 1.1892
H -0.1997 -0.4631 -0.0782

Harmonic vibrations (cm^-1): 15, 25, 35, 48, 70, 96, 113, 125, 194, 208, 256, 274, 316, 382, 407, 426, 467, 508, 516, 577, 594, 624, 636, 645, 691, 703, 706, 710, 762, 774, 816, 842, 850, 874, 915, 919, 921, 958, 969, 992, 999, 1015, 1027, 1071, 1072, 1094, 1101, 1119, 1191, 1203, 1243, 1252, 1270, 1294, 1322, 1355, 1381, 1407, 1430, 1458, 1478, 1484, 1486, 1522, 1575, 1623, 1650, 1709, 1825, 3065, 3140, 3177, 3180, 3185, 3190, 3205, 3213, 3227, 3233, 3238, 3255
Zero-point energy: 585.7 kJ/mol
Entropy at 298.15 K (vibrations below 60 cm^-1 counted as 60): 534.0 J/(mol K)
Rotational constants (GHz): 0.557, 0.292, 0.193

### CC(=O)O/C=C\c1cccc(Br)c1, C10H9BrO2

22
CC(=O)O/C=C\c1cccc(Br)c1 C10H9BrO2
C 1.2934 3.2204 1.6380
C 2.1206 2.0244 1.2897
O 3.2987 1.8965 1.4605
O 1.3288 1.0582 0.7283
C 1.9453 -0.1129 0.3542
C 1.2730 -1.1186 -0.2129
C -0.1450 -1.2336 -0.5544
C -0.5773 -2.4214 -1.1570
C -1.9068 -2.6059 -1.5084
C -2.8442 -1.6078 -1.2677
C -2.4119 -0.4313 -0.6712
Br -3.6669 0.9430 -0.3329
C -1.0894 -0.2263 -0.3124
H 0.4938 2.9277 2.3154
H 1.9237 3.9705 2.1008
H 0.8339 3.6195 0.7359
H 3.0036 -0.1511 0.5565
H 1.8822 -1.9798 -0.4539
H 0.1423 -3.2058 -1.3489
H -2.2192 -3.5304 -1.9728
H -3.8820 -1.7370 -1.5354
H -0.7968 0.7015 0.1485

Harmonic vibrations (cm^-1): 20, 33, 58, 80, 123, 151, 159, 203, 248, 309, 327, 409, 420, 457, 506, 585, 610, 637, 678, 699, 709, 771, 812, 854, 912, 920, 959, 972, 992, 1002, 1012, 1071, 1092, 1101, 1120, 1188, 1221, 1246, 1270, 1309, 1338, 1408, 1429, 1457, 1479, 1487, 1509, 1607, 1640, 1710, 1828, 3065, 3140, 3180, 3183, 3185, 3199, 3217, 3238, 3254
Zero-point energy: 435.4 kJ/mol
Entropy at 298.15 K (vibrations below 60 cm^-1 counted as 60): 480.0 J/(mol K)
Rotational constants (GHz): 0.807, 0.319, 0.229

### CC(=O)O/C=C/c1cccc(C#N)c1, C11H9NO2

23
CC(=O)O/C=C/c1cccc(C#N)c1 C11H9NO2
C 2.3969 1.7224 -4.0345
C 2.1109 0.6727 -3.0090
O 2.5792 -0.4299 -2.9664
O 1.2118 1.1449 -2.0944
C 0.8350 0.2813 -1.0921
C -0.0690 0.6828 -0.1994
C -0.5509 -0.1388 0.9129
C 0.1244 -1.2795 1.3661
C -0.3791 -2.0376 2.4131
C -1.5629 -1.6739 3.0435
C -2.2351 -0.5324 2.6098
C -3.4568 -0.1357 3.2497
N -4.4440 0.1832 3.7645
C -1.7323 0.2303 1.5553
H 3.1389 1.3520 -4.7317
H 1.4780 1.9718 -4.5612
H 2.7531 2.6261 -3.5452
H 1.3123 -0.6858 -1.1217
H -0.4984 1.6704 -0.3106
H 1.0601 -1.5679 0.9080
H 0.1588 -2.9123 2.7481
H -1.9604 -2.2548 3.8624
H -2.2707 1.1107 1.2326

Harmonic vibrations (cm^-1): 19, 52, 62, 79, 93, 134, 143, 190, 223, 263, 315, 385, 411, 457, 474, 484, 560, 594, 614, 641, 661, 699, 750, 808, 854, 907, 918, 932, 965, 967, 1001, 1012, 1016, 1072, 1115, 1147, 1183, 1195, 1250, 1260, 1311, 1322, 1336, 1352, 1411, 1454, 1479, 1487, 1524, 1627, 1649, 1714, 1822, 2281, 3068, 3143, 3178, 3186, 3190, 3194, 3204, 3218, 3231
Zero-point energy: 456.3 kJ/mol
Entropy at 298.15 K (vibrations below 60 cm^-1 counted as 60): 485.8 J/(mol K)
Rotational constants (GHz): 2.183, 0.244, 0.221

### CC(=O)O/C=C/c1cccc(C(C)C)c1, C13H16O2

31
CC(=O)O/C=C/c1cccc(C(C)C)c1 C13H16O2
C 4.3386 1.7694 -3.9029
C 3.0537 1.7030 -3.1388
O 2.1619 2.5046 -3.1816
O 3.0265 0.5819 -2.3671
C 1.9004 0.3790 -1.5944
C 1.8149 -0.7329 -0.8658
C 0.6882 -1.0783 0.0038
C 0.5546 -2.3960 0.4416
C -0.5133 -2.7648 1.2523
C -1.4553 -1.8234 1.6399
C -1.3370 -0.4921 1.2270
C -2.3482 0.5462 1.6546
C -2.3772 0.7054 3.1734
C -3.7405 0.2183 1.1185
C -0.2641 -0.1382 0.4185
H 4.4252 0.8955 -4.5451
H 5.1771 1.7546 -3.2101
H 4.3566 2.6752 -4.4973
H 1.1600 1.1603 -1.6564
H 2.6240 -1.4496 -0.9353
H 1.2857 -3.1340 0.1387
H -0.6085 -3.7905 1.5808
H -2.2808 -2.1222 2.2722
H -2.0336 1.4983 1.2205
H -1.3911 0.9593 3.5602
H -2.6989 -0.2197 3.6528
H -3.0749 1.4918 3.4619
H -4.1028 -0.7219 1.5358
H -4.4490 1.0008 1.3909
H -3.7310 0.1229 0.0336
H -0.1616 0.8971 0.1179

Harmonic vibrations (cm^-1): 19, 29, 53, 56, 78, 91, 126, 165, 190, 226, 234, 267, 277, 302, 313, 328, 408, 464, 471, 492, 573, 596, 618, 632, 661, 712, 740, 803, 854, 873, 904, 920, 932, 933, 963, 974, 991, 993, 1011, 1015, 1070, 1071, 1110, 1141, 1143, 1176, 1190, 1210, 1257, 1264, 1311, 1320, 1334, 1349, 1352, 1374, 1402, 1410, 1421, 1478, 1480, 1487, 1493, 1497, 1509, 1515, 1524, 1629, 1654, 1713, 1816, 3032, 3033, 3036, 3067, 3105, 3110, 3116, 3118, 3142, 3170, 3172, 3174, 3181, 3185, 3199, 3237
Zero-point energy: 682.2 kJ/mol
Entropy at 298.15 K (vibrations below 60 cm^-1 counted as 60): 532.2 J/(mol K)
Rotational constants (GHz): 1.157, 0.237, 0.206

### CC(=O)O/C=C\c1cccc(C(C)C)c1, C13H16O2

31
CC(=O)O/C=C\c1cccc(C(C)C)c1 C13H16O2
C -3.6870 1.1068 1.0252
C -2.8074 2.3088 0.8801
O -3.1309 3.4502 1.0484
O -1.5481 1.9221 0.5200
C -0.6169 2.9211 0.3311
C 0.6326 2.6604 -0.0624
C 1.2871 1.3878 -0.3700
C 2.5871 1.4359 -0.8904
C 3.2674 0.2702 -1.2053
C 2.6627 -0.9661 -1.0011
C 1.3730 -1.0446 -0.4801
C 0.7172 -2.3860 -0.2418
C -0.5762 -2.5295 -1.0412
C 0.4602 -2.6176 1.2462
C 0.6972 0.1348 -0.1705
H -3.2884 0.4551 1.8005
H -3.6960 0.5460 0.0927
H -4.6905 1.4241 1.2832
H -0.9818 3.9176 0.5205
H 1.2494 3.5422 -0.1794
H 3.0583 2.3972 -1.0474
H 4.2688 0.3226 -1.6089
H 3.1955 -1.8762 -1.2454
H 1.4156 -3.1519 -0.5880
H -0.4000 -2.3775 -2.1050
H -1.0065 -3.5211 -0.8991
H -1.3138 -1.7948 -0.7156
H -0.2411 -1.8772 1.6334
H 1.3817 -2.5372 1.8213
H 0.0315 -3.6059 1.4136
H -0.3006 0.0827 0.2356

Harmonic vibrations (cm^-1): 10, 33, 38, 62, 80, 108, 133, 145, 199, 233, 236, 261, 294, 314, 322, 408, 418, 468, 507, 509, 565, 594, 637, 647, 709, 714, 722, 773, 819, 874, 918, 926, 933, 933, 958, 973, 979, 991, 1002, 1017, 1071, 1089, 1099, 1114, 1141, 1164, 1190, 1206, 1251, 1260, 1272, 1309, 1350, 1351, 1382, 1401, 1407, 1420, 1430, 1477, 1480, 1487, 1492, 1496, 1508, 1512, 1523, 1629, 1651, 1711, 1822, 3030, 3032, 3036, 3063, 3102, 3108, 3116, 3118, 3138, 3170, 3175, 3179, 3183, 3198, 3228, 3240
Zero-point energy: 683.5 kJ/mol
Entropy at 298.15 K (vibrations below 60 cm^-1 counted as 60): 525.6 J/(mol K)
Rotational constants (GHz): 0.822, 0.374, 0.273

### CC(=O)O/C=C\c1cccc(S)c1, C10H10O2S

23
CC(=O)O/C=C\c1cccc(S)c1 C10H10O2S
C 3.8099 0.2316 -0.8886
C 3.1368 1.1585 0.0729
O 3.6477 2.0655 0.6654
O 1.8150 0.8256 0.1920
C 1.0535 1.5927 1.0441
C -0.2511 1.3705 1.2260
C -1.1349 0.3653 0.6350
C -2.4834 0.3850 1.0118
C -3.3799 -0.5340 0.4871
C -2.9543 -1.4950 -0.4209
C -1.6143 -1.5269 -0.8027
S -0.9791 -2.7140 -1.9434
C -0.7114 -0.6042 -0.2809
H 4.8562 0.4997 -0.9743
H 3.3230 0.2978 -1.8593
H 3.7111 -0.7933 -0.5369
H 1.5929 2.3799 1.5454
H -0.7213 2.0514 1.9234
H -2.8240 1.1282 1.7200
H -4.4184 -0.5049 0.7851
H -3.6566 -2.2089 -0.8280
H -2.1395 -3.3298 -2.1865
H 0.3220 -0.6405 -0.5866

Harmonic vibrations (cm^-1): 18, 33, 68, 79, 91, 123, 168, 171, 204, 249, 327, 405, 412, 422, 464, 507, 588, 615, 638, 694, 700, 710, 767, 809, 868, 901, 912, 938, 958, 978, 987, 1003, 1014, 1071, 1093, 1114, 1135, 1192, 1227, 1249, 1272, 1314, 1349, 1408, 1430, 1459, 1480, 1487, 1514, 1614, 1640, 1711, 1825, 2720, 3066, 3141, 3178, 3181, 3186, 3188, 3204, 3231, 3240
Zero-point energy: 459.0 kJ/mol
Entropy at 298.15 K (vibrations below 60 cm^-1 counted as 60): 485.5 J/(mol K)
Rotational constants (GHz): 1.103, 0.388, 0.287